Conformers (computed, isolated molecules, atoms numbered as in the SMILES, hydrogens last, machine-learned potential, ±0.004 eV)

OCC[C@]1(CO)C[C@@H]1Oc1ccccc1

{"conformer": "1", "shape": "H16-O1-C2-C3 65°; O1-C2-C3-C4 68°; C2-C3-C4-C5 -58°; C3-C4-C5-O6 75°; C4-C5-O6-H23 -72°; hydrogen bond O6-H···O1 1.87 Å", "relative_energy_ev": 0.000}
{"conformer": "2", "shape": "H16-O1-C2-C3 -68°; O1-C2-C3-C4 -69°; C2-C3-C4-C5 71°; C3-C4-C5-O6 -80°; C4-C5-O6-H23 61°; hydrogen bond O6-H···O1 1.88 Å", "relative_energy_ev": 0.034}
{"conformer": "3", "shape": "H16-O1-C2-C3 -177°; O1-C2-C3-C4 -73°; C2-C3-C4-C5 74°; C3-C4-C5-O6 -78°; C4-C5-O6-H23 62°; hydrogen bond O6-H···O1 1.87 Å", "relative_energy_ev": 0.065}
{"conformer": "4", "shape": "H16-O1-C2-C3 -68°; O1-C2-C3-C4 -69°; C2-C3-C4-C5 70°; C3-C4-C5-O6 -80°; C4-C5-O6-H23 63°; hydrogen bond O6-H···O1 1.87 Å", "relative_energy_ev": 0.074}
{"conformer": "5", "shape": "H16-O1-C2-C3 -72°; O1-C2-C3-C4 76°; C2-C3-C4-C5 -61°; C3-C4-C5-O6 72°; C4-C5-O6-H23 55°; hydrogen bond O1-H···O6 1.89 Å", "relative_energy_ev": 0.083}

C#CCN(Cl)C(=O)O

{"conformer": "1", "shape": "C2-C3-N4-Cl5 -66°; C3-N4-C6-O7 19°; N4-C6-O8-H12 -177°", "relative_energy_ev": 0.000}
{"conformer": "2", "shape": "C2-C3-N4-Cl5 69°; C3-N4-C6-O7 157°; N4-C6-O8-H12 -177°", "relative_energy_ev": 0.036}
{"conformer": "3", "shape": "C2-C3-N4-Cl5 -64°; C3-N4-C6-O7 23°; N4-C6-O8-H12 7°", "relative_energy_ev": 0.106}
{"conformer": "4", "shape": "C2-C3-N4-Cl5 -153°; C3-N4-C6-O7 143°; N4-C6-O8-H12 -10°", "relative_energy_ev": 0.292}

O=C(Nc1ccccc1)Nc1ccnc2cccnc12

{"conformer": "1", "shape": "O1-C2-N3-C4 0°; C2-N3-C4-C5 -4°; O1-C2-N10-C11 0°; C2-N10-C11-C12 -3°; hydrogen bond N10-H···N19 2.12 Å", "relative_energy_ev": 0.000}
{"conformer": "2", "shape": "O1-C2-N3-C4 177°; C2-N3-C4-C5 57°; O1-C2-N10-C11 3°; C2-N10-C11-C12 1°", "relative_energy_ev": 0.008}
{"conformer": "3", "shape": "O1-C2-N3-C4 2°; C2-N3-C4-C5 -167°; O1-C2-N10-C11 -163°; C2-N10-C11-C12 17°", "relative_energy_ev": 0.145}

N#CCCOC(=O)OCC(F)(F)F

{"conformer": "1", "shape": "C2-C3-C4-O5 176°; C3-C4-O5-C6 80°; C4-O5-C6-O7 0°; O5-C6-O8-C9 176°; C6-O8-C9-C10 -99°", "relative_energy_ev": 0.000}
{"conformer": "2", "shape": "C2-C3-C4-O5 174°; C3-C4-O5-C6 79°; C4-O5-C6-O7 -1°; O5-C6-O8-C9 -177°; C6-O8-C9-C10 100°", "relative_energy_ev": 0.011}
{"conformer": "3", "shape": "C2-C3-C4-O5 176°; C3-C4-O5-C6 81°; C4-O5-C6-O7 -1°; O5-C6-O8-C9 -179°; C6-O8-C9-C10 -180°", "relative_energy_ev": 0.016}
{"conformer": "4", "shape": "C2-C3-C4-O5 -60°; C3-C4-O5-C6 -78°; C4-O5-C6-O7 1°; O5-C6-O8-C9 180°; C6-O8-C9-C10 -179°", "relative_energy_ev": 0.027}
{"conformer": "5", "shape": "C2-C3-C4-O5 180°; C3-C4-O5-C6 -180°; C4-O5-C6-O7 0°; O5-C6-O8-C9 180°; C6-O8-C9-C10 -180°", "relative_energy_ev": 0.029}